Computed bond dissociation enthalpies (gas phase, 298.15 K, ±0.02 eV):

Nc1ccc(C2=CCCS2(=O)=O)cc1

bond,radicals formed,bond dissociation enthalpy (eV)
C-N,[NH2] (amino radical) + O=S1(=O)CCC=C1c1cc[c]cc1,4.563
C-C,Nc1cc[c]cc1 + O=S1(=O)[C]=CCC1,5.428
N-H,[NH]c1ccc(C2=CCCS2(=O)=O)cc1 + [H] (hydrogen atom),3.923
C-H,Nc1[c]cc(C2=CCCS2(=O)=O)cc1 + [H] (hydrogen atom),4.911
C-H,Nc1c[c]c(C2=CCCS2(=O)=O)cc1 + [H] (hydrogen atom),4.872
C-H,Nc1ccc(C2=[C]CCS2(=O)=O)cc1 + [H] (hydrogen atom),4.837
C-H,Nc1ccc(C2=C[CH]CS2(=O)=O)cc1 + [H] (hydrogen atom),3.497
C-H,Nc1ccc(C2=CC[CH]S2(=O)=O)cc1 + [H] (hydrogen atom),4.303

O=S1(=O)C=CCC1

bond,radicals formed,bond dissociation enthalpy (eV)
C-H,O=S1(=O)[C]=CCC1 + [H] (hydrogen atom),5.074
C-H,O=S1(=O)C=[C]CC1 + [H] (hydrogen atom),4.844
C-H,O=S1(=O)C=C[CH]C1 + [H] (hydrogen atom),3.709
C-H,O=S1(=O)[CH]CC=C1 + [H] (hydrogen atom),4.301

O=S1(=O)CCC=C1B(O)O

bond,radicals formed,bond dissociation enthalpy (eV)
C-B,O=S1(=O)[C]=CCC1 + O[B]O,5.561
B-O,O=S1(=O)CCC=C1[B]O + [OH] (hydroxyl radical),6.540
C-H,O=S1(=O)[CH]CC=C1B(O)O + [H] (hydrogen atom),4.338
C-H,O=S1(=O)C[CH]C=C1B(O)O + [H] (hydrogen atom),3.683
C-H,O=S1(=O)CC[C]=C1B(O)O + [H] (hydrogen atom),4.841
O-H,[O]B(O)C1=CCCS1(=O)=O + [H] (hydrogen atom),5.117

O=S1(=O)CCC=C1C(F)F

bond,radicals formed,bond dissociation enthalpy (eV)
C-C,O=S1(=O)[C]=CCC1 + F[CH]F,4.665
C-F,O=S1(=O)CCC=C1[CH]F + [F] (fluorine atom),4.509
C-H,O=S1(=O)[CH]CC=C1C(F)F + [H] (hydrogen atom),4.307
C-H,O=S1(=O)C[CH]C=C1C(F)F + [H] (hydrogen atom),3.709
C-H,O=S1(=O)CC[C]=C1C(F)F + [H] (hydrogen atom),4.911
C-H,O=S1(=O)CCC=C1[C](F)F + [H] (hydrogen atom),3.999

O=S1(=O)CCC=C1C1CCC1

bond,radicals formed,bond dissociation enthalpy (eV)
C-C,O=S1(=O)[C]=CCC1 + [CH]1CCC1,4.817
C-H,O=S1(=O)[CH]CC=C1C1CCC1 + [H] (hydrogen atom),4.299
C-H,O=S1(=O)C[CH]C=C1C1CCC1 + [H] (hydrogen atom),3.695
C-H,O=S1(=O)CC[C]=C1C1CCC1 + [H] (hydrogen atom),4.845
C-H,O=S1(=O)CCC=C1[C]1CCC1 + [H] (hydrogen atom),3.720
C-H,O=S1(=O)CCC=C1C1[CH]CC1 + [H] (hydrogen atom),4.400
C-H,O=S1(=O)CCC=C1C1C[CH]C1 + [H] (hydrogen atom),4.356

O=S1(=O)CCC=C1C1CO1

bond,radicals formed,bond dissociation enthalpy (eV)
C-C,O=S1(=O)[C]=CCC1 + [CH]1CO1,4.960
C-H,O=S1(=O)[CH]CC=C1C1CO1 + [H] (hydrogen atom),4.310
C-H,O=S1(=O)C[CH]C=C1C1CO1 + [H] (hydrogen atom),3.693
C-H,O=S1(=O)CC[C]=C1C1CO1 + [H] (hydrogen atom),4.923
C-H,O=S1(=O)CCC=C1[C]1CO1 + [H] (hydrogen atom),4.111
C-H,O=S1(=O)CCC=C1C1[CH]O1 + [H] (hydrogen atom),4.552